Computed conformers (gas phase, atoms numbered as in the SMILES, hydrogens last, from a machine-learned potential, ±0.004 eV)

O=[N+]([O-])COc1cccc(Cl)c1

conformer: shape | relative energy (eV)
1: O1-N2-C4-O5 172°; N2-C4-O5-C6 -77°; C4-O5-C6-C7 7° | 0.000
2: O1-N2-C4-O5 173°; N2-C4-O5-C6 -77°; C4-O5-C6-C7 -175° | 0.005
3: O1-N2-C4-O5 0°; N2-C4-O5-C6 -179°; C4-O5-C6-C7 0° | 0.152
4: O1-N2-C4-O5 -89°; N2-C4-O5-C6 -180°; C4-O5-C6-C7 180° | 0.197
5: O1-N2-C4-O5 -88°; N2-C4-O5-C6 -180°; C4-O5-C6-C7 -1° | 0.204

CS(=O)(=O)C/C(O)=C/c1ccncc1

1: C1-S2-C5-C6 -61°; S2-C5-C6-O7 -57°; C5-C6-O7-H20 21°; C6-C8-C9-C10 -3°; hydrogen bond O7-H···O4 1.89 Å | 0.000
2: C1-S2-C5-C6 171°; S2-C5-C6-O7 -61°; C5-C6-O7-H20 27°; C6-C8-C9-C10 -4°; hydrogen bond O7-H···O3 1.91 Å | 0.111
3: C1-S2-C5-C6 75°; S2-C5-C6-O7 -74°; C5-C6-O7-H20 -175°; C6-C8-C9-C10 42° | 0.160

CS(=O)(=O)C/C(O)=C\c1ccncc1

1: C1-S2-C5-C6 -64°; S2-C5-C6-O7 -60°; C5-C6-O7-H20 28°; C6-C8-C9-C10 -135°; hydrogen bond O7-H···O4 1.90 Å | 0.000
2: C1-S2-C5-C6 171°; S2-C5-C6-O7 -69°; C5-C6-O7-H20 36°; C6-C8-C9-C10 -47°; hydrogen bond O7-H···O3 2.00 Å | 0.038
3: C1-S2-C5-C6 71°; S2-C5-C6-O7 -75°; C5-C6-O7-H20 179°; C6-C8-C9-C10 136° | 0.071

C=CO[C@H](/C=C/NC(C)=O)Oc1ccccc1

1: C1-C2-O3-C4 -173°; C2-O3-C4-C5 68°; O3-C4-C5-C6 16°; C5-C6-N7-C8 179°; C6-N7-C8-C9 -178° | 0.000
2: C1-C2-O3-C4 -5°; C2-O3-C4-C5 -165°; O3-C4-C5-C6 -122°; C5-C6-N7-C8 180°; C6-N7-C8-C9 177° | 0.009
3: C1-C2-O3-C4 13°; C2-O3-C4-C5 -91°; O3-C4-C5-C6 1°; C5-C6-N7-C8 -180°; C6-N7-C8-C9 -178° | 0.014
4: C1-C2-O3-C4 -173°; C2-O3-C4-C5 61°; O3-C4-C5-C6 -134°; C5-C6-N7-C8 180°; C6-N7-C8-C9 0° | 0.017
5: C1-C2-O3-C4 6°; C2-O3-C4-C5 -86°; O3-C4-C5-C6 -127°; C5-C6-N7-C8 -179°; C6-N7-C8-C9 177° | 0.030

C=CO[C@H](/C=C\NC(C)=O)Oc1ccccc1

1: C1-C2-O3-C4 164°; C2-O3-C4-C5 61°; O3-C4-C5-C6 -111°; C5-C6-N7-C8 178°; C6-N7-C8-C9 176° | 0.000
2: C1-C2-O3-C4 169°; C2-O3-C4-C5 61°; O3-C4-C5-C6 -119°; C5-C6-N7-C8 -180°; C6-N7-C8-C9 176° | 0.000
3: C1-C2-O3-C4 -7°; C2-O3-C4-C5 -163°; O3-C4-C5-C6 -106°; C5-C6-N7-C8 -178°; C6-N7-C8-C9 -178° | 0.012
4: C1-C2-O3-C4 -9°; C2-O3-C4-C5 -165°; O3-C4-C5-C6 0°; C5-C6-N7-C8 -179°; C6-N7-C8-C9 -177° | 0.037
5: C1-C2-O3-C4 -170°; C2-O3-C4-C5 -168°; O3-C4-C5-C6 -101°; C5-C6-N7-C8 -177°; C6-N7-C8-C9 -179° | 0.056

C=CC/C(=C/C(=O)O)C1CC1

1: C1-C2-C3-C4 -5°; C2-C3-C4-C5 92°; C4-C5-C6-O7 0°; C5-C6-O8-H18 180°; C3-C4-C9-C10 -49° | 0.000
2: C1-C2-C3-C4 -128°; C2-C3-C4-C5 -87°; C4-C5-C6-O7 1°; C5-C6-O8-H18 180°; C3-C4-C9-C10 47° | 0.010
3: C1-C2-C3-C4 123°; C2-C3-C4-C5 -88°; C4-C5-C6-O7 2°; C5-C6-O8-H18 -180°; C3-C4-C9-C10 51° | 0.020
4: C1-C2-C3-C4 -128°; C2-C3-C4-C5 -109°; C4-C5-C6-O7 -1°; C5-C6-O8-H18 180°; C3-C4-C9-C10 11° | 0.042
5: C1-C2-C3-C4 25°; C2-C3-C4-C5 -103°; C4-C5-C6-O7 -2°; C5-C6-O8-H18 180°; C3-C4-C9-C10 -3° | 0.087